Conformers (calculated, isolated molecules, atoms numbered as in the SMILES, hydrogens last, ±0.004 eV)

CSc1cccc(C(C)C)n1

conformer: shape | ΔE (eV)
1: C1-S2-C3-C4 -180°; C6-C7-C8-C9 121° | 0.000
2: C1-S2-C3-C4 180°; C6-C7-C8-C9 -48° | 0.047
3: C1-S2-C3-C4 -180°; C6-C7-C8-C9 -62° | 0.047

O=C(O)c1coc(Cc2ccccc2)n1

1: O1-C2-O3-H16 -180°; O1-C2-C4-C5 0°; O6-C7-C8-C9 -72°; C7-C8-C9-C10 -60°; hydrogen bond O3-H···N15 2.13 Å | 0.000
2: O1-C2-O3-H16 -180°; O1-C2-C4-C5 0°; O6-C7-C8-C9 73°; C7-C8-C9-C10 74°; hydrogen bond O3-H···N15 2.13 Å | 0.001
3: O1-C2-O3-H16 180°; O1-C2-C4-C5 1°; O6-C7-C8-C9 76°; C7-C8-C9-C10 -95°; hydrogen bond O3-H···N15 2.13 Å | 0.004
4: O1-C2-O3-H16 -180°; O1-C2-C4-C5 0°; O6-C7-C8-C9 71°; C7-C8-C9-C10 93°; hydrogen bond O3-H···N15 2.13 Å | 0.006
5: O1-C2-O3-H16 0°; O1-C2-C4-C5 -2°; O6-C7-C8-C9 -78°; C7-C8-C9-C10 109° | 0.043

C=C(/C=C/Cl)N(C)C

1: C1-C2-C3-C4 -158°; C1-C2-N6-C7 10° | 0.000
2: C1-C2-C3-C4 43°; C1-C2-N6-C7 -135° | 0.005